## Calculated conformers (gas phase, atoms numbered as in the SMILES, hydrogens last, ±0.4 kJ/mol)

### C#Cc1nncc(O)c1/C=N\O

conformer: shape | relative energy (kJ/mol)
- 1: C6-C7-O8-H15 -158°; C7-C9-C10-N11 -40°; C10-N11-O12-H17 -179°; hydrogen bond O8-H···O12 1.73 Å | 0.00
- 2: C6-C7-O8-H15 -1°; C7-C9-C10-N11 -60°; C10-N11-O12-H17 -179° | 25.29

17
C#Cc1nncc(O)c1/C=N\O conformer 1, 0.00 kJ/mol
C -2.758 1.635 1.399
C -1.644 1.506 0.956
C -0.325 1.309 0.428
N 0.398 2.415 0.266
N 1.641 2.306 -0.210
C 2.119 1.118 -0.528
C 1.407 -0.084 -0.391
O 2.052 -1.210 -0.707
C 0.117 0.001 0.115
C -0.759 -1.128 0.462
N -0.961 -2.244 -0.129
O -0.222 -2.356 -1.324
H -3.737 1.773 1.786
H 3.131 1.090 -0.908
H 1.395 -1.898 -0.911
H -1.366 -1.015 1.351
H -0.489 -3.217 -1.655

17
C#Cc1nncc(O)c1/C=N\O conformer 2, 25.29 kJ/mol
C 1.782 -1.313 -2.709
C 1.439 -0.528 -1.861
C 0.981 0.377 -0.848
N 1.732 1.469 -0.656
N 1.356 2.345 0.268
C 0.251 2.135 0.968
C -0.574 1.020 0.804
O -1.719 0.856 1.491
C -0.190 0.078 -0.133
C -0.962 -1.143 -0.428
N -1.262 -2.071 0.397
O -0.759 -1.819 1.669
H 2.104 -1.994 -3.458
H 0.006 2.901 1.695
H -1.846 1.601 2.084
H -1.289 -1.323 -1.443
H -1.051 -2.590 2.161

### CC(=O)c1cnc(Cc2ccccc2)cn1

- 1: C1-C2-C4-C5 180°; N6-C7-C8-C9 89°; C7-C8-C9-C10 102° | 0.00
- 2: C1-C2-C4-C5 179°; N6-C7-C8-C9 79°; C7-C8-C9-C10 104° | 0.05
- 3: C1-C2-C4-C5 -180°; N6-C7-C8-C9 -116°; C7-C8-C9-C10 -113° | 0.82
- 4: C1-C2-C4-C5 -179°; N6-C7-C8-C9 132°; C7-C8-C9-C10 111° | 1.07
- 5: C1-C2-C4-C5 -6°; N6-C7-C8-C9 -102°; C7-C8-C9-C10 66° | 20.74